A distorted molecule: computed positions (Å) and forces (eV/Å, ±0.009); atoms in the order of the SMILES, hydrogens last

## O=C(O)CC/C(O)=C/c1ccc(F)cc1

Energy above the relaxed shape: 0.550 eV

atom x y z Fx Fy Fz
O1 -3.707 0.605 0.951 0.004 -0.003 -0.009
C2 -3.364 1.742 0.715 -0.014 0.001 0.008
O3 -4.218 2.653 0.233 -0.016 -0.009 0.002
C4 -1.990 2.307 0.922 0.014 -0.037 -0.036
C5 -1.034 1.374 1.669 0.007 0.040 0.050
C6 -0.472 0.257 0.837 0.064 0.279 0.140
O7 -1.341 -0.720 0.469 0.082 -0.044 -0.044
C8 0.821 0.227 0.474 2.086 2.735 1.195
C9 1.530 -0.757 -0.343 0.180 0.168 0.050
C10 0.932 -1.888 -0.918 -0.021 0.020 0.023
C11 1.675 -2.772 -1.692 0.014 0.020 0.006
C12 3.020 -2.525 -1.892 -0.003 -0.036 -0.014
F13 3.737 -3.382 -2.643 -0.013 0.011 0.010
C14 3.651 -1.426 -1.344 -0.002 0.026 0.017
C15 2.897 -0.551 -0.573 0.050 -0.012 -0.012
H16 -5.068 2.208 0.116 0.021 0.010 0.001
H17 -1.591 2.570 -0.060 -0.006 0.000 0.010
H18 -2.113 3.246 1.462 0.002 0.017 0.015
H19 -1.548 0.958 2.539 -0.006 -0.006 -0.003
H20 -0.201 1.970 2.039 -0.041 -0.035 -0.025
H21 -2.233 -0.471 0.755 -0.024 0.025 0.014
H22 1.547 1.212 0.910 -2.318 -3.140 -1.391
H23 -0.116 -2.076 -0.759 -0.016 -0.006 0.002
H24 1.220 -3.645 -2.137 -0.003 0.002 0.003
H25 4.704 -1.265 -1.519 -0.008 -0.002 -0.001
H26 3.380 0.315 -0.137 -0.028 -0.021 -0.011